**Effects of one substituent, computed (isolated molecules, 298.15 K, machine-learned potential, ±0.5 kcal/mol)**

Bond dissociation enthalpy

substituent,molecule,product,bond dissociation enthalpy (kcal/mol)
isopropyl,CC(C)CNCS,CC(C)C[N]CS + [H],95.1
amino,NCNCS,NC[N]CS + [H],95.3
mercapto,SCNCS,SC[N]CS + [H],95.4
aminomethyl,NCCNCS,NCC[N]CS + [H],96.5
formyl,O=CCNCS,O=CC[N]CS + [H],96.6
methylthio,CSCNCS,CSC[N]CS + [H],96.7
hydroxymethyl,OCCNCS,OCC[N]CS + [H],96.9
cyano,N#CCNCS,N#CC[N]CS + [H],96.9

Oxidation of the sulfur atom with hydrogen peroxide with OO

substituent,molecule,product,reaction enthalpy (kcal/mol)
trimethylsilyl,C[Si](C)(C)CSCCCl,C[Si](C)(C)CS(=O)CCCl + O,-52.5
H,CSCCCl,CS(=O)CCCl + O,-51.5
4-cyanophenyl,N#Cc1ccc(CSCCCl)cc1,N#Cc1ccc(CS(=O)CCCl)cc1 + O,-51.2
propynyl,CC#CCSCCCl,CC#CCS(=O)CCCl + O,-51.2
2-furyl,ClCCSCc1ccco1,O=S(CCCl)Cc1ccco1 + O,-50.5
bromo,ClCCSCBr,O=S(CBr)CCCl + O,-49.3
methylsulfinyl,CS(=O)CSCCCl,CS(=O)CS(=O)CCCl + O,-48.0
methoxy,COCSCCCl,COCS(=O)CCCl + O,-46.8

Proton affinity

substituent,molecule,product,proton affinity (kcal/mol)
cyano,N#CN1CCN(O)CC1,N#CN1CC[NH+](O)CC1,205.1
nitro,O=[N+]([O-])N1CCN(O)CC1,O=[N+]([O-])N1CC[NH+](O)CC1,205.6
carboxy,O=C(O)N1CCN(O)CC1,O=C(O)N1CC[NH+](O)CC1,211.4
carbamoyl,NC(=O)N1CCN(O)CC1,NC(=O)N1CC[NH+](O)CC1,216.4
methyl,CN1CCN(O)CC1,CN1CC[NH+](O)CC1,218.1
cyclopropyl,ON1CCN(C2CC2)CC1,O[NH+]1CCN(C2CC2)CC1,219.2
dimethylamino,CN(C)N1CCN(O)CC1,CN(C)N1CC[NH+](O)CC1,219.3
isopropyl,CC(C)N1CCN(O)CC1,CC(C)N1CC[NH+](O)CC1,220.3